# Bond dissociation enthalpies of CS(=O)(=O)C1CCCC(C=O)N1 (calculated, isolated molecules, 298.15 K, some bonds left out, ±2 kJ/mol)

bond: radicals formed; bond dissociation enthalpy (kJ/mol)
C-H: [CH2]S(=O)(=O)C1CCCC(C=O)N1 + [H]; 436
C-H: CS(=O)(=O)C1CC[CH]C(C=O)N1 + [H]; 419
C-H: CS(=O)(=O)C1C[CH]CC(C=O)N1 + [H]; 417
N-H: CS(=O)(=O)C1CCCC(C=O)[N]1 + [H]; 408
C-H: CS(=O)(=O)C1CCCC([C]=O)N1 + [H]; 375
C-H: CS(=O)(=O)[C]1CCCC(C=O)N1 + [H]; 368
C-C: CS(=O)(=O)C1CCC[CH]N1 + [CH]=O; 318
C-S: C[S](=O)=O + O=CC1CCC[CH]N1; 280
C-S: [CH3] + O=CC1CCCC([S](=O)=O)N1; 272